Reaction enthalpies from bond strengths, calculated (gas phase, 298.15 K, bond dissociation enthalpies in kJ/mol, ±2 kJ/mol):

Oc1cccc(OCc2ccccc2)c1 + methane (C) → Cc1cccc(O)c1 + benzyl alcohol (OCc1ccccc1)
Broken: C-O in Oc1cccc(OCc2ccccc2)c1 426.8, C-H in methane (C) 438.0
Formed: C-C in Cc1cccc(O)c1 431.8, O-H in benzyl alcohol (OCc1ccccc1) 439.7
ΔH = 864.8 - 871.5 = -6.7 kJ/mol

SCOc1cccc(Cl)c1 + chlorine (ClCl) → hydrogen chloride (Cl) + SCOc1cc(Cl)ccc1Cl
Broken: H-C in SCOc1cccc(Cl)c1 471.7, Cl-Cl in chlorine (ClCl) 242.0
Formed: H-Cl in hydrogen chloride (Cl) 431.1, C-Cl in SCOc1cc(Cl)ccc1Cl 391.8
ΔH = 713.7 - 822.9 = -109.2 kJ/mol

SCOc1cccc(S)c1 + hydrogen chloride (Cl) → Sc1cccc(Cl)c1 + OCS
Broken: C-O in SCOc1cccc(S)c1 419.6, Cl-H in hydrogen chloride (Cl) 431.1
Formed: C-Cl in Sc1cccc(Cl)c1 404.1, O-H in OCS 441.8
ΔH = 850.7 - 845.9 = 4.8 kJ/mol